Geometry (calculated, gas phase, Å, at the energy minimum)

46
C17H25NO2S
N 1.5357 1.9237 -1.6047
C -1.1115 4.1559 -2.9016
C -0.6034 0.1406 0.0067
C 0.3231 1.1316 0.7028
H -0.4421 0.9960 2.6739
C 0.5095 0.7843 2.1783
H -0.5300 2.1136 -3.2271
H -1.1269 -1.4445 2.1857
H -1.9240 4.1108 -3.6128
H 1.3562 1.1757 -2.2586
H 1.8540 -0.8801 1.9520
O 2.6357 2.2987 0.6048
H -0.1877 -5.1346 1.9727
H -1.4786 6.1995 -2.3538
C 0.1899 5.3659 -1.2866
C -0.2964 -1.3457 0.2303
C 0.2761 -3.0627 2.0839
H 1.8293 4.2885 -0.3943
C -0.3258 3.0303 -2.6881
C -0.8627 5.3265 -2.1946
C 0.7312 3.0771 -1.7804
S 1.9048 1.3079 -0.1170
H -1.5660 -4.1187 1.6273
O 2.4860 0.0329 -0.4004
C -0.4910 -4.2234 1.4543
H 0.2271 -3.1511 3.1725
C -0.1430 -1.6339 1.7322
C -0.1999 -4.3853 -0.0370
H -0.3198 -5.4299 -0.3283
H 0.3983 6.2746 -0.7401
H -1.8775 -1.5716 -1.2167
H 0.9319 -0.8936 3.4447
H -0.0881 2.1412 0.6165
C -1.0729 -3.5257 -0.9524
H -2.0020 -4.0580 -1.1689
H -2.2350 -2.2513 0.3465
H 0.8534 -4.1456 -0.2023
C -1.4405 -2.1512 -0.3988
H -0.6466 0.3472 -1.0657
H 0.6464 -1.5849 -0.2699
H 1.2581 1.4392 2.6225
C 0.9985 4.2539 -1.0822
H -0.5624 -3.4016 -1.9101
H -1.6104 0.3400 0.3899
C 0.8668 -0.6809 2.3758
H 1.3323 -3.1812 1.8189

Structure: O=S(=O)(Nc1ccccc1)[C@@H]1CC[C@@H]2CCCCC[C@H]2C1

46
C17H25NO2S
H -3.1548 2.3772 0.4807
H 2.3864 0.8042 0.4193
H 1.4031 -2.6695 -1.5698
H 3.8461 -1.4556 -0.2417
H 3.6988 -1.4286 -3.0798
H 2.1162 -1.2413 1.6286
O -1.5855 4.0473 1.4194
H -0.5197 -0.0219 0.7661
H -4.0807 -2.0280 -0.5631
H 1.6739 2.5011 -1.3799
H -3.6186 0.3934 -0.6717
C -3.4798 -2.2145 1.4910
C 2.9136 -2.0256 -0.2065
C -0.3701 2.2664 -0.7652
H 2.9791 -3.3192 -1.9336
C 1.8417 -1.2650 0.5709
C -3.4576 -0.1494 0.2514
H 3.1359 -2.9362 0.3526
H 0.5471 0.5049 2.0584
H -2.4319 0.3693 3.4389
C 2.6890 -1.3315 -2.6751
C -0.0504 2.0739 0.7092
C 2.5170 0.1053 -2.1889
C -2.7805 -0.1646 2.5687
C 0.3278 0.6291 0.9977
H 2.5056 0.7547 -3.0677
H 3.3948 0.4077 -1.6109
N -2.7566 1.9224 1.2889
H 0.6036 1.9598 -2.6585
H 0.7739 2.7370 0.9941
C 2.4643 -2.4115 -1.6151
H 0.4530 -0.2719 -1.6557
H -1.2307 1.6427 -1.0273
H -3.6673 -3.2773 1.5380
H 0.9145 -1.8462 0.5137
H -0.6315 3.3049 -0.9667
S -1.3676 2.6766 1.7553
C -2.9871 0.5260 1.3760
C 1.5256 0.1744 0.1567
H -2.8440 -2.0674 3.5354
C -3.0145 -1.5333 2.6114
C 1.2703 0.3924 -1.3434
C -3.7122 -1.5140 0.3132
O -1.0791 2.2759 3.0938
H 2.0088 -1.5113 -3.5108
C 0.8303 1.8369 -1.5979

Structure: O=S(=O)(Nc1ccccc1)[C@@H]1CC[C@H]2CCCCC[C@@H]2C1